Conformers (computed, isolated molecules, atoms numbered as in the SMILES, hydrogens last, from a machine-learned potential, ±0.4 kJ/mol)

OC/N=C\CF

conformer: shape | energy above the lowest (kJ/mol)
- 1: H7-O1-C2-N3 78°; O1-C2-N3-C4 39°; N3-C4-C5-F6 159° | 0.0
- 2: H7-O1-C2-N3 32°; O1-C2-N3-C4 165°; N3-C4-C5-F6 -179° | 0.1
- 3: H7-O1-C2-N3 76°; O1-C2-N3-C4 -16°; N3-C4-C5-F6 -55° | 4.3
- 4: H7-O1-C2-N3 38°; O1-C2-N3-C4 160°; N3-C4-C5-F6 24° | 5.1

OC/N=C/CS

- 1: H7-O1-C2-N3 49°; O1-C2-N3-C4 126°; N3-C4-C5-S6 116°; C4-C5-S6-H13 -60° | 0.0
- 2: H7-O1-C2-N3 -49°; O1-C2-N3-C4 -127°; N3-C4-C5-S6 114°; C4-C5-S6-H13 -63° | 0.1
- 3: H7-O1-C2-N3 -49°; O1-C2-N3-C4 -127°; N3-C4-C5-S6 116°; C4-C5-S6-H13 70° | 4.7
- 4: H7-O1-C2-N3 177°; O1-C2-N3-C4 -1°; N3-C4-C5-S6 118°; C4-C5-S6-H13 72° | 5.7

OC/N=C/Cc1ccccc1

- 1: H12-O1-C2-N3 49°; O1-C2-N3-C4 127°; N3-C4-C5-C6 118°; C4-C5-C6-C7 115° | 0.0
- 2: H12-O1-C2-N3 48°; O1-C2-N3-C4 127°; N3-C4-C5-C6 -115°; C4-C5-C6-C7 -109° | 0.0
- 3: H12-O1-C2-N3 49°; O1-C2-N3-C4 129°; N3-C4-C5-C6 121°; C4-C5-C6-C7 104° | 0.3
- 4: H12-O1-C2-N3 176°; O1-C2-N3-C4 0°; N3-C4-C5-C6 -115°; C4-C5-C6-C7 -117° | 2.7